Heats of reaction, calculated (isolated molecules, 298.15 K, ±2 kJ/mol)

reaction: ΔH (kJ/mol), Gibbs energy of reaction (kJ/mol), log10 K
C#CCC=CCC#C + C → C#CC + C#CCC=CC: 6.4, -1.3, 0.2
CCC=CC(=O)OO + [H][H] → CCCCC(=O)OO: -113.6, -77.9, 13.7
COc1ccc(Cl)s1 + ClCl → COc1cc(Cl)c(Cl)s1 + Cl: -113.8, -112.0, 19.6
C#CCCNC(C)=O + ClCl → C#CCC(Cl)NC(C)=O + Cl: -127.1, -124.6, 21.8